Bond lengths and angles (computed, isolated molecules, atoms numbered as in the SMILES, hydrogens last)

C#C[C@H]1C[C@H](Cc2ccccc2)CC[C@@H]1C#N:

bond,length (Å)
C1#C2,1.206
C2-C3,1.464
C3-C4,1.535
C4-C5,1.526
C5-C6,1.531
C6-C7,1.504
C7:C8,1.396
C8:C9,1.389
C9:C10,1.392
C10:C11,1.389
C11:C12,1.392
C5-C13,1.527
C13-C14,1.524
C14-C15,1.534
C15-C16,1.468
C16#N17,1.157
C15-C3,1.547
C12:C7,1.393
C1-H18,1.062
C3-H19,1.092
C4-H20,1.094
C4-H21,1.091
C5-H22,1.096
C6-H23,1.093
C6-H24,1.093
C8-H25,1.083
C9-H26,1.081
C10-H27,1.081
C11-H28,1.081
C12-H29,1.083
C13-H30,1.095
C13-H31,1.091
C14-H32,1.091
C14-H33,1.090
C15-H34,1.090

angle,value (degrees)
C1-C2-C3,179.2
C2-C3-C4,111.5
C2-C3-C15,109.5
C4-C3-C15,110.4
C3-C4-C5,112.4
C4-C5-C6,110.2
C4-C5-C13,110.3
C6-C5-C13,111.8
C5-C6-C7,113.1
C6-C7-C8,120.2
C6-C7-C12,121.3
C8-C7-C12,118.5
C7-C8-C9,120.9
C8-C9-C10,120.1

C#C[C@H]1C[C@@H](Cc2ccccc2)CC[C@@H]1C#N:

bond,length (Å)
C1#C2,1.205
C2-C3,1.461
C3-C4,1.533
C4-C5,1.524
C5-C6,1.532
C6-C7,1.504
C7:C8,1.396
C8:C9,1.389
C9:C10,1.392
C10:C11,1.389
C11:C12,1.392
C5-C13,1.524
C13-C14,1.522
C14-C15,1.533
C15-C16,1.465
C16#N17,1.156
C15-C3,1.543
C12:C7,1.394
C1-H18,1.062
C3-H19,1.094
C4-H20,1.095
C4-H21,1.090
C5-H22,1.097
C6-H23,1.093
C6-H24,1.093
C8-H25,1.083
C9-H26,1.081
C10-H27,1.081
C11-H28,1.081
C12-H29,1.083
C13-H30,1.095
C13-H31,1.091
C14-H32,1.090
C14-H33,1.093
C15-H34,1.093

angle,value (degrees)
C1-C2-C3,178.2
C2-C3-C4,110.8
C2-C3-C15,111.1
C4-C3-C15,110.0
C3-C4-C5,112.1
C4-C5-C6,111.5
C4-C5-C13,110.0
C6-C5-C13,111.0
C5-C6-C7,113.1
C6-C7-C8,120.1
C6-C7-C12,121.3
C8-C7-C12,118.5
C7-C8-C9,120.9
C8-C9-C10,120.1